Calculated positions (Å), relaxed molecules. Atoms in the order of the SMILES, hydrogens last

CC(=O)ON(C(=O)O)c1ccncc1:

atom x y z
C1 0.510 -1.190 3.109
C2 -0.216 -0.937 1.829
O3 -1.367 -0.685 1.666
O4 0.691 -1.039 0.777
N5 0.095 -0.818 -0.455
C6 -0.590 -1.876 -1.004
O7 -1.184 -1.841 -2.050
O8 -0.483 -2.971 -0.232
C9 0.101 0.516 -0.901
C10 -0.544 0.924 -2.068
C11 -0.466 2.266 -2.416
N12 0.183 3.203 -1.722
C13 0.796 2.785 -0.614
C14 0.791 1.474 -0.161
H15 -0.199 -1.165 3.927
H16 1.274 -0.429 3.253
H17 1.006 -2.157 3.062
H18 -0.991 -3.646 -0.695
H19 -1.089 0.230 -2.681
H20 -0.964 2.602 -3.316
H21 1.328 3.538 -0.048
H22 1.323 1.214 0.739

COC(=O)[C@@H]1C[C@H]1/C=C\F:

atom x y z
C1 3.204 -1.639 -0.520
O2 2.241 -0.818 0.149
C3 0.985 -0.955 -0.306
O4 0.680 -1.699 -1.207
C5 0.044 -0.084 0.426
C6 -1.375 -0.579 0.578
C7 -1.094 0.518 -0.386
C8 -1.472 1.923 -0.120
C9 -2.509 2.355 0.584
F10 -3.397 1.531 1.162
H11 2.946 -2.689 -0.410
H12 4.152 -1.424 -0.041
H13 3.242 -1.392 -1.578
H14 0.463 0.516 1.217
H15 -1.576 -1.554 0.161
H16 -1.876 -0.335 1.500
H17 -1.068 0.228 -1.428
H18 -0.848 2.700 -0.544
H19 -2.742 3.394 0.761

C8=C9 Z: C7 and F10 on the same side

COCCC(CC(=O)O)(OC)OC:

atom x y z
C1 1.154 1.768 2.671
O2 1.102 0.679 1.772
C3 -0.098 -0.048 1.921
C4 -0.188 -1.116 0.854
C5 -0.357 -0.663 -0.596
C6 -1.612 0.178 -0.840
C7 -1.690 1.555 -0.201
O8 -2.716 1.992 0.249
O9 -0.570 2.285 -0.213
O10 -0.430 -1.883 -1.298
C11 -0.586 -1.794 -2.706
O12 0.712 0.126 -1.091
C13 2.016 -0.438 -0.967
H14 1.071 1.424 3.706
H15 0.352 2.479 2.462
H16 2.114 2.256 2.532
H17 -0.957 0.630 1.892
H18 -0.113 -0.534 2.905
H19 -1.049 -1.749 1.075
H20 0.690 -1.760 0.905
H21 -1.695 0.348 -1.914
H22 -2.487 -0.382 -0.519
H23 0.160 1.720 -0.531
H24 -1.619 -1.580 -2.982
H25 0.069 -1.034 -3.132
H26 -0.312 -2.768 -3.100
H27 2.369 -0.363 0.059
H28 2.011 -1.476 -1.296
H29 2.658 0.146 -1.620

C/C=N\C(=O)CC:

atom x y z
C1 0.983 -1.293 -1.796
C2 1.399 0.131 -1.604
N3 1.186 0.867 -0.591
C4 0.526 0.360 0.543
O5 1.072 -0.377 1.331
C6 -0.869 0.905 0.724
C7 -1.547 0.385 1.975
H8 0.400 -1.383 -2.712
H9 0.411 -1.673 -0.955
H10 1.870 -1.914 -1.919
H11 1.946 0.589 -2.426
H12 -0.792 1.994 0.727
H13 -1.436 0.655 -0.177
H14 -2.542 0.814 2.075
H15 -0.969 0.638 2.861
H16 -1.639 -0.699 1.946

C2=N3 Z: C1 and C4 on the same side

C=CO[C@@H](Cl)/C=C\CCO:

atom x y z
C1 -1.370 3.323 0.373
C2 -2.028 2.638 -0.558
O3 -1.931 1.304 -0.841
C4 -0.958 0.574 -0.179
Cl5 -1.473 0.226 1.536
C6 -0.775 -0.711 -0.903
C7 0.372 -1.391 -0.970
C8 1.659 -1.039 -0.291
C9 1.860 -1.842 0.994
O10 1.892 -3.241 0.756
H11 -1.557 4.383 0.446
H12 -0.686 2.877 1.076
H13 -2.744 3.097 -1.222
H14 -0.042 1.150 -0.076
H15 -1.667 -1.082 -1.391
H16 0.368 -2.315 -1.535
H17 1.698 0.022 -0.035
H18 2.493 -1.248 -0.961
H19 2.822 -1.589 1.433
H20 1.078 -1.588 1.713
H21 0.991 -3.543 0.635

C4 [C@@H]: H14, Cl5, C6 clockwise seen from O3
C6=C7 Z: C4 and C8 on the same side

C=C[C@@H](CC(C)=O)S/C=C/[Si](C)(C)C:

atom x y z
C1 1.934 0.476 -4.812
C2 1.540 1.157 -3.738
C3 0.757 0.598 -2.587
C4 0.282 -0.836 -2.790
C5 -0.654 -1.273 -1.676
C6 -0.252 -2.477 -0.877
O7 -1.671 -0.651 -1.454
S8 1.821 0.759 -1.106
C9 0.604 0.823 0.159
C10 0.806 0.412 1.418
Si11 -0.528 0.502 2.714
C12 0.042 1.554 4.149
C13 -0.867 -1.234 3.321
C14 -2.069 1.219 1.947
H15 1.707 -0.571 -4.946
H16 2.498 0.961 -5.595
H17 1.804 2.204 -3.642
H18 -0.112 1.234 -2.404
H19 1.138 -1.507 -2.863
H20 -0.286 -0.892 -3.722
H21 0.713 -2.275 -0.409
H22 -0.118 -3.334 -1.539
H23 -0.997 -2.698 -0.119
H24 -0.343 1.252 -0.154
H25 1.771 -0.033 1.653
H26 -0.713 1.580 4.936
H27 0.233 2.579 3.832
H28 0.963 1.162 4.585
H29 -1.600 -1.231 4.129
H30 0.042 -1.706 3.700
H31 -1.257 -1.857 2.516
H32 -2.380 0.643 1.074
H33 -2.890 1.210 2.666
H34 -1.917 2.253 1.634

C3 [C@@H]: H18, C4, S8 clockwise seen from C2
C9=C10 E: S8 and Si11 on opposite sides

C#CCC[C@@H](CO)[S@](C)=O:

atom x y z
C1 -3.406 1.167 -1.054
C2 -2.285 0.989 -1.458
C3 -0.909 0.768 -1.897
C4 0.085 0.827 -0.730
C5 -0.150 -0.282 0.289
C6 0.427 -1.632 -0.124
O7 -0.083 -2.697 0.635
S8 0.445 0.222 1.936
C9 2.148 0.629 1.537
O10 0.523 -1.024 2.757
H11 -4.399 1.322 -0.711
H12 -0.642 1.524 -2.635
H13 -0.844 -0.198 -2.400
H14 -0.006 1.806 -0.253
H15 1.099 0.752 -1.127
H16 -1.223 -0.407 0.459
H17 0.153 -1.823 -1.162
H18 1.522 -1.598 -0.085
H19 0.102 -2.478 1.560
H20 2.641 -0.228 1.084
H21 2.186 1.502 0.889
H22 2.616 0.859 2.491

C5 [C@@H]: H16, C6, S8 clockwise seen from C4

NCC[C@@H](C(=O)O)C1CC1:

atom x y z
N1 -0.272 1.662 2.245
C2 -1.313 1.590 1.217
C3 -0.714 1.150 -0.110
C4 -0.106 -0.246 -0.065
C5 -1.175 -1.291 0.140
O6 -2.318 -1.210 -0.234
O7 -0.703 -2.386 0.771
C8 0.630 -0.571 -1.347
C9 1.712 -1.609 -1.344
C10 2.067 -0.153 -1.477
H11 -0.682 1.819 3.154
H12 0.339 2.449 2.065
H13 -1.841 2.538 1.072
H14 -2.055 0.860 1.540
H15 -1.484 1.180 -0.882
H16 0.071 1.852 -0.403
H17 0.592 -0.317 0.769
H18 -1.437 -3.012 0.806
H19 0.024 -0.502 -2.241
H20 1.922 -2.095 -0.404
H21 1.815 -2.237 -2.216
H22 2.409 0.202 -2.436
H23 2.517 0.331 -0.622

C4 [C@@H]: H17, C5, C8 clockwise seen from C3